Geometry (calculated, isolated molecules, Å, at the energy minimum):

18
C5H10O2S
C -0.175 -0.323 -0.666
H 1.595 0.278 -0.253
H 1.172 3.005 0.131
O -0.507 -1.222 0.346
S -0.881 -0.795 -2.295
H 1.452 2.742 1.939
H 1.124 -2.506 0.269
H -0.263 -2.977 -0.736
O 1.197 -0.289 -0.925
H -0.542 1.747 -1.016
H -0.367 -3.103 1.037
C -0.697 1.039 -0.204
C 0.935 2.458 1.035
C 0.038 -2.529 0.211
H -0.203 0.954 1.948
H -2.130 -0.911 -1.829
H -1.767 0.943 -0.023
C 0.018 1.488 1.032
SMILES: C=CC[C@](O)(S)OC

20
C6H11BrO2
C 1.096 0.883 -2.709
H 0.222 -1.695 -2.735
Br 2.039 -1.635 -0.827
H -0.622 -1.754 0.457
C -0.522 -0.708 0.173
H 1.099 -0.217 1.483
H -0.791 -1.037 2.978
H 2.030 0.331 -2.824
O -0.406 -1.357 -2.091
C 0.073 0.117 1.309
C 0.269 -0.657 -1.112
C -0.726 -0.036 2.565
H -1.517 -0.336 -0.079
H 0.395 0.608 -3.496
H -1.309 1.973 2.794
C -1.353 0.964 3.182
O 0.535 0.641 -1.426
H 0.115 1.166 1.020
H -1.919 0.802 4.088
H 1.293 1.948 -2.751
SMILES: C=CCC[C@](O)(Br)OC

27
C9H16O2
H 1.620 1.846 -2.218
H -0.348 0.004 2.132
H 2.419 -2.278 0.079
C -0.214 0.539 1.188
O 1.864 -0.460 0.918
H 2.456 1.475 -0.699
H -4.373 -1.056 0.970
C -2.564 -0.113 0.434
H -0.205 -1.930 1.030
C -1.571 0.989 0.642
H 3.682 -1.320 0.886
C 0.293 -0.390 -2.204
C 1.482 1.539 -1.184
H -1.415 1.514 -0.304
C -3.679 -0.248 1.152
H 0.394 1.415 1.413
H -0.218 -1.338 -2.137
H 0.922 2.321 -0.669
C 0.607 -0.364 0.270
H -3.928 0.453 1.939
C 2.809 -1.274 0.242
H 3.090 -0.844 -0.722
C 0.765 0.223 -1.119
H -2.341 -0.832 -0.344
H 0.421 0.055 -3.182
H -1.992 1.712 1.342
O 0.026 -1.638 0.144
SMILES: C=CCC[C@](O)(OC)C(=C)C

24
C7H13NO3
H -0.029 1.714 1.748
H -0.262 -1.299 -0.688
H -2.742 1.061 2.188
H 3.697 -2.850 -1.519
C 0.144 -0.870 0.229
H 2.432 -2.518 0.524
H -3.941 0.348 1.083
H 1.744 0.191 -0.769
H -2.964 1.735 0.558
O -2.034 -0.129 0.644
H 3.151 -1.198 -2.143
C -0.561 1.495 -0.362
C 2.433 -1.748 -0.241
C 3.129 -1.945 -1.360
C -2.964 0.816 1.152
C -0.701 0.327 0.639
O -0.308 0.796 1.886
N -1.074 1.257 -1.585
H -1.083 2.005 -2.255
H 1.977 -0.048 0.959
H -1.680 0.468 -1.715
C 1.618 -0.526 0.045
H 0.021 -1.611 1.021
O -0.003 2.529 -0.039
SMILES: C=CCC[C@](O)(OC)C(N)=O

24
C7H11F3O3
H 0.889 -0.749 -0.880
O 0.872 1.973 -0.518
H -0.301 -3.079 -1.053
C -1.032 -1.258 -0.043
C -0.075 -0.271 -0.708
C 0.149 0.979 0.116
F 0.815 2.508 2.297
C -2.353 -2.897 -1.394
C -1.197 -2.493 -0.873
H -2.421 -3.797 -1.988
H 2.122 0.941 -1.821
H -2.000 -0.783 0.113
H 2.756 1.170 -0.170
O -1.051 1.529 0.472
H -0.473 0.053 -1.670
H 2.639 2.549 -1.283
C 0.811 1.175 2.441
O 0.907 0.516 1.280
H -3.265 -2.337 -1.233
C 2.173 1.620 -0.971
F 1.856 0.846 3.190
H -0.899 2.466 0.634
H -0.634 -1.523 0.938
F -0.288 0.861 3.124
SMILES: C=CCC[C@](O)(OC)OC(F)(F)F

33
C13H18O2
C 2.841 -0.398 -1.754
C 0.644 -1.411 0.521
C -4.010 1.507 -2.273
H -1.671 1.912 -1.160
C 0.688 -1.800 1.853
C 0.880 -1.279 4.313
H 3.027 -0.789 -0.753
C -1.883 0.842 -1.130
H -3.708 2.546 -2.295
H -1.889 0.547 -0.078
H -3.561 -0.457 -1.727
H 0.838 1.926 -2.318
H 0.637 -2.852 2.104
H 0.941 1.241 3.293
H -0.979 -1.001 -1.807
C 0.709 -0.062 0.174
C 0.799 -0.855 2.874
C -3.226 0.575 -1.733
C -0.783 0.071 -1.852
O 1.463 -0.475 -2.091
H -4.971 1.259 -2.699
O 0.965 1.681 -1.397
H -0.762 0.345 -2.911
C 0.860 0.490 2.518
H 0.867 1.934 0.926
H 0.459 -0.520 4.970
C 0.817 0.887 1.184
H 3.363 -1.008 -2.484
H 1.917 -1.438 4.611
H 0.343 -2.211 4.478
C 0.615 0.319 -1.290
H 0.570 -2.157 -0.259
H 3.202 0.629 -1.808
SMILES: C=CCC[C@](O)(OC)c1ccc(C)cc1